## Torsional energies (calculated, isolated molecules, the rest relaxed at each angle, atoms numbered as in the SMILES, hydrogens last, from a machine-learned potential, ±0.004 eV)

### C#C[C@@H](Br)CCC#N

C2-C3-C5-C6 angle (degrees)	energy (eV)
0	0.225
30	0.130
60	0.032
90	0.119
120	0.216
150	0.101
180	0.031
210	0.157
240	0.262
270	0.128
300	0.000
330	0.091

### Cl/C=C/c1ccco1

C2-C3-C4-C5 angle (degrees)	energy (eV)
0	0.071
30	0.083
60	0.148
90	0.236
120	0.190
150	0.053
180	0.000
210	0.053
240	0.190
270	0.236
300	0.148
330	0.083